# Electron affinities of radicals (computed, gas phase, 298.15 K, ±0.018 eV)

radical: anion, electron affinity (eV)
Cc1cscc1C([NH])=O: Cc1cscc1C([NH-])=O, 3.033
N#C[CH]C(N)O: N#C[CH-]C(N)O, 1.957
N#CCC([NH])O: N#CCC([NH-])O, 2.001
N#CCC(N)[O]: N#CCC(N)[O-], 2.760